## Computed heats of reaction (isolated molecules, 298.15 K, ±2 kJ/mol)

reaction	type	reaction enthalpy (kJ/mol)	ΔG (kJ/mol)
CC#CC + CC(N)O = CC#CCC(N)O + methane, C	reverse of the exchange of groups with methane	-16.0	-10.7
CC#CCC(N)=O + hydrogen, [H][H] = CC#CCC(N)O	reverse of the loss of hydrogen from the alcohol	-9.4	28.9
ethane, CC + CC(C)(C)C(N)O = CC(C)(C)C(C)(N)O + methane, C	reverse of the exchange of groups with methane	-22.0	-16.4
ethane, CC + CC(C)C(C)(N)O = CC(C)(C)C(C)(N)O + methane, C	reverse of the exchange of groups with methane	-15.4	-9.0
formaldehyde, C=O + CCC(N)(O)C(C)C = CC(C)C(N)(O)CC=O + methane, C	reverse of the exchange of groups with methane	-53.9	-47.9
CC(C)C(N)(O)CC(=O)O + water, O = CC(C)C(N)(O)CC=O + hydrogen peroxide, OO	reverse of the oxidation of the C(=O)-H group with hydrogen peroxide	372.5	367.9
CC(C)CC(N)(O)C(O)Cl + hydrogen chloride, Cl = CC(C)CC(N)(O)CO + chlorine, ClCl	reverse of the chlorination of a saturated carbon	146.0	142.1
CC(C)CC(N)O + ethanol, CCO = CC(C)CC(N)(O)CO + methane, C	reverse of the exchange of groups with methane	-33.7	-19.7
CC(C)CC(N)=O + hydrogen, [H][H] = CC(C)CC(N)O	reverse of the loss of hydrogen from the alcohol	-0.6	37.6
CC(C)C=CN + water, O = CC(C)CC(N)O	reverse of the loss of water	-48.1	-0.1
C=C(N)N + water, O = CC(N)(N)O	reverse of the loss of water	-59.6	-13.7
ethane, CC + NC(N)O = CC(N)(N)O + methane, C	reverse of the exchange of groups with methane	-30.9	-26.2